# Reaction enthalpies from bond strengths, calculated (isolated molecules, 298.15 K, bond dissociation enthalpies in kcal/mol, ±0.6 kcal/mol)

CC(=O)CC(=O)c1cccc(F)c1 + hydrogen, [H][H] -> O=CCC(=O)c1cccc(F)c1 + methane, C: ΔH -4.2 kcal/mol
  broken: C-C in CC(=O)CC(=O)c1cccc(F)c1 86.2, H-H in hydrogen, [H][H] 104.1
  formed: C-H in O=CCC(=O)c1cccc(F)c1 89.8, C-H in methane, C 104.7